Acidities (computed, isolated molecules, 298.15 K, ±1.9 kJ/mol)

N#Cc1coc(S)n1:

ion formed	atom	deprotonation enthalpy (kJ/mol)
N#Cc1coc([S-])n1	S	1330.3

C#CC(O)=CC(C)=O:

ion formed	atom	deprotonation enthalpy (kJ/mol)
C#CC([O-])=CC(C)=O	O	1412.5
[C-]#CC(O)=CC(C)=O	C	1494.3

C=CCNC=C:

ion formed	atom	deprotonation enthalpy (kJ/mol)
C=CC[N-]C=C	N	1537.9

CCCC(N)(N)C#N:

ion formed	atom	deprotonation enthalpy (kJ/mol)
CCCC([NH-])(N)C#N	N	1552.5

ONc1ccsn1:

ion formed	atom	deprotonation enthalpy (kJ/mol)
O[N-]c1ccsn1	N	1463.1
[O-]Nc1ccsn1	O	1501.6

FC(F)(F)C1OC1S:

ion formed	atom	deprotonation enthalpy (kJ/mol)
FC(F)(F)C1OC1[S-]	S	1393.9